Conformers, computed (gas phase, atoms numbered as in the SMILES, hydrogens last, ±0.004 eV)

CC(=O)Nc1cccnc1Br:

| conformer | shape | relative energy (eV) |
| --- | --- | --- |
| 1 | C1-C2-N4-C5 -178°; C2-N4-C5-C6 -1° | 0.000 |
| 2 | C1-C2-N4-C5 -1°; C2-N4-C5-C6 0° | 0.258 |

Clc1nnnn1CCC[C@]12CNCC[C@H]1NSC2:

| conformer | shape | relative energy (eV) |
| --- | --- | --- |
| 1 | N5-N6-C7-C8 -72°; N6-C7-C8-C9 -61°; C7-C8-C9-C10 -175°; C8-C9-C10-C11 -52°; C9 on C10 equatorial; C18 on C10 axial; N16 on C15 equatorial | 0.000 |
| 2 | N5-N6-C7-C8 -66°; N6-C7-C8-C9 -59°; C7-C8-C9-C10 -176°; C8-C9-C10-C11 -52°; C9 on C10 equatorial; C18 on C10 axial; N16 on C15 equatorial | 0.002 |
| 3 | N5-N6-C7-C8 -98°; N6-C7-C8-C9 60°; C7-C8-C9-C10 163°; C8-C9-C10-C11 -175°; C9 on C10 equatorial; C18 on C10 axial; N16 on C15 equatorial | 0.019 |
| 4 | N5-N6-C7-C8 71°; N6-C7-C8-C9 63°; C7-C8-C9-C10 -174°; C8-C9-C10-C11 72°; C9 on C10 equatorial; C18 on C10 axial; N16 on C15 equatorial | 0.023 |
| 5 | N5-N6-C7-C8 -85°; N6-C7-C8-C9 179°; C7-C8-C9-C10 -172°; C8-C9-C10-C11 76°; C9 on C10 equatorial; C18 on C10 axial; N16 on C15 equatorial | 0.110 |